**Binding of pairs of molecules (computed, gas phase, best geometry found, against the relaxed molecules far apart, from a machine-learned potential, ±0.1 kcal/mol)**

pair: energy gained on contact (kcal/mol); closest contact
- N with CP: 2.6; N···H 2.77 Å
- FC(F)F with CP: 2.7; H···P 3.00 Å
- C#C[P@@H]C with c1ccccc1: 3.7; H···C 2.84 Å
- COC(C)=O with CC(C)=O: 5.7; H···O 2.48 Å